**Acidities of NCC1(C(=O)S(=O)(=O)C2CNCC(O)C2)COC1 (calculated, gas phase, 298.15 K, ±0.7 kcal/mol)**

ion formed,atom,deprotonation enthalpy (kcal/mol)
NCC1(C(=O)S(=O)(=O)C2CNCC([O-])C2)COC1,O,348.4
NCC1(C(=O)S(=O)(=O)[C-]2CNCC(O)C2)COC1,C,350.7
NCC1(C(=O)S(=O)(=O)C2C[N-]CC(O)C2)COC1,N,365.5